Bond strengths of O=C(O)c1ccnc(Cl)c1 (computed, gas phase, 298.15 K, ±2 kJ/mol):

bond	radicals formed	bond dissociation enthalpy (kJ/mol)
C-O	O=[C]c1ccnc(Cl)c1 + hydroxyl radical ([OH])	463
C-C	O=[C]O + Clc1c[c]ccn1	437
C-Cl	O=C(O)c1c[c]ncc1 + chlorine atom ([Cl])	388
O-H	[O]C(=O)c1ccnc(Cl)c1 + hydrogen atom ([H])	464
C-H	O=C(O)c1[c]cnc(Cl)c1 + hydrogen atom ([H])	484
C-H	O=C(O)c1c[c]nc(Cl)c1 + hydrogen atom ([H])	456
C-H	O=C(O)c1[c]c(Cl)ncc1 + hydrogen atom ([H])	484